**Geometry, computed (gas phase, Å, at the energy minimum)**

60
C20H37N3
H 3.2619 -3.0097 0.1952
C -5.0680 2.7180 -0.6713
C -3.8370 2.8393 -1.5769
C 4.1032 -0.5324 1.7525
C 3.5214 1.2334 -0.0012
C 0.3787 -2.3090 0.7037
C -5.5712 0.4736 0.2601
H 4.5405 -2.4690 -2.0823
H -5.8039 0.9477 1.2177
C 4.6134 0.6528 0.8999
H 5.0562 -1.5851 -0.6557
H -4.2857 -0.9517 1.1489
H -3.2584 3.7122 -1.2607
H 4.9949 1.4433 1.5466
H -0.3452 -0.0365 1.2216
H -3.9619 -0.7220 -0.5480
C -1.1574 0.0993 -0.7869
C 4.2128 -1.7584 -1.3241
H -2.1865 1.8371 -2.4599
C 2.0828 -1.9354 2.3748
H -4.7949 2.8561 0.3734
H -0.7476 0.2658 -1.7859
H 0.6174 0.8926 0.0994
C -3.0393 0.7615 0.7478
H 5.4551 0.3352 0.2834
H 4.2724 -0.3377 2.8133
H 4.6643 -1.4398 1.5179
H 3.9542 1.9829 -0.6665
H -1.6810 -0.8608 -0.8310
N 0.6519 -2.0796 2.1235
H -1.5729 2.0793 -0.0932
H -5.7274 1.0654 -1.6948
C 2.8053 0.1723 -0.8400
H 0.8632 -3.2182 0.3300
H -6.3136 -0.3151 0.1211
H 2.2317 -1.7068 3.4314
C -2.9217 1.6241 -1.6801
H 0.2663 -2.8337 2.6763
H -5.7354 3.5477 -0.9191
H 2.6459 -2.8551 2.1583
C -2.1518 1.2091 -0.4274
H 4.5137 0.2284 -2.2189
C -4.1915 -0.1844 0.3760
H 1.9558 0.6447 -1.3318
H -4.1912 3.0636 -2.5872
C 2.9986 -2.2634 -0.5524
C 0.0077 -0.0067 0.1870
H 2.7893 1.7594 0.6164
H -3.4416 1.6302 1.2700
N 0.8225 -1.1931 -0.1120
H -2.3941 0.2642 1.4739
C 2.6193 -0.7898 1.5263
C 2.2872 -1.0151 0.0364
H -3.4931 0.7672 -2.0480
C 3.7121 -0.4477 -1.9181
H 2.3005 -2.7271 -1.2517
H 2.0666 0.1009 1.8406
H -0.6987 -2.4270 0.5808
H 3.1166 -0.6658 -2.8064
N -5.8123 1.4687 -0.7725

Structure: C1CNCCCC(CCN2CNC[C@H]3CCC[C@H]4CCC[C@]432)C1

60
C20H37N3
C 0.2057 1.7365 -2.1808
H -1.1928 -1.8368 2.1900
C 1.2293 -0.9677 1.1256
H 2.6879 -3.3514 -2.2305
C 1.8667 -2.6578 -2.0410
H -2.1732 3.3464 2.9629
C -3.7327 -0.2884 2.1905
H 0.2816 0.5257 -4.5180
H -0.5610 -2.5736 0.2219
C 1.3695 -0.2702 -1.2845
H 1.6337 -3.3744 -0.1501
H -1.1177 0.3571 1.2833
C -3.0299 2.0108 1.5189
H -3.3852 -0.5563 1.1818
C 2.4421 -1.2542 -1.7976
H -3.6135 2.8596 1.1592
C 0.7986 0.1186 2.1137
H -0.1602 1.9691 3.4993
H 2.5025 0.9521 0.1574
H -0.5881 -0.2660 -2.2233
H -0.8408 2.0358 -2.2253
H -0.5956 -2.0525 -1.4573
H -1.6769 1.2457 3.9638
H 0.1647 1.8473 -0.0246
H 1.1936 1.0856 1.7972
N 0.5671 -0.8775 -0.1851
H 3.1793 -1.3601 -0.9935
N -3.9081 1.1629 2.3245
H 2.3211 -0.9590 1.0371
C -0.7130 0.2526 2.2912
C 0.3738 0.2127 -2.3951
H -2.6889 1.4726 0.6251
H -0.7777 -1.2849 3.7983
H 0.9813 -1.9384 1.5611
H 1.1941 3.0824 -0.7544
H 0.7280 2.2768 -2.9742
H -2.9665 -0.3685 4.1721
H 1.2462 -2.6576 -2.9390
H 2.7646 1.3420 -1.5293
C 0.0504 -2.1817 -0.5884
H 2.6364 -0.0018 -5.0132
C 2.3346 0.1457 -3.9760
C 3.1768 -0.7559 -3.0577
H 0.6079 -1.1347 -4.0844
C -1.8292 2.5594 2.2888
H 3.5037 -1.6361 -3.6179
C 0.8606 2.0483 -0.8383
H -3.1706 -1.9375 3.4347
C -1.0689 1.5123 3.1000
H -1.1568 3.0314 1.5655
C 0.8398 -0.1020 -3.8196
H 2.5379 1.1946 -3.7492
C -2.8180 -0.9211 3.2440
N 1.0481 -3.1737 -0.9529
C -1.3297 -1.0110 2.8924
H 1.2615 -0.1013 3.0823
H -4.8632 1.3819 2.0905
H 4.0879 -0.2275 -2.7757
H -4.7227 -0.7300 2.3085
C 2.0037 1.0435 -0.8049

Structure: C1CNCCCC(CCN2CNC[C@H]3CCC[C@@H]4CCC[C@@]432)C1

21
C6H13NS
H -0.4560 -0.7610 1.3146
C 0.9020 1.6719 0.7058
C -1.2041 0.9998 -1.1092
H 0.9303 0.6709 2.6181
H -2.0511 1.5329 -1.5404
H 1.0022 -1.6653 1.6621
H -2.0794 -0.6119 0.0045
S -0.8672 1.9363 0.4126
H -0.0914 -1.5113 -2.1144
H 1.3765 1.5718 -0.2675
H 1.5865 -1.5400 -0.5464
H -2.2823 -0.7571 -1.7211
C -1.5638 -0.4781 -0.9469
H -0.3560 1.1296 -1.7818
C -0.3796 -1.4364 -1.0641
H 1.2578 2.5951 1.1619
N 0.7872 -0.9608 -0.3391
C 0.6104 -0.8108 1.1017
C 1.2499 0.4809 1.5915
H 2.3390 0.3793 1.6065
H -0.7112 -2.4360 -0.7483

Structure: C1CNCCCSC1

18
C5H11NO
H -0.6863 -1.7594 -1.4302
H -2.1404 0.8056 1.4675
C 1.6587 0.2137 -0.2297
H 1.4533 -1.7943 -0.9549
H 2.1207 0.4518 -1.1902
C -1.4643 -0.7086 0.1132
C -1.4289 0.7099 0.6472
N -0.4449 -0.9317 -0.9063
C 0.8897 -1.1011 -0.3306
H -2.4471 -0.8786 -0.3299
H 0.8180 -1.5496 0.6676
H 0.2554 1.7714 -0.7183
H -1.3473 -1.4044 0.9560
H 2.4640 0.0887 0.4961
H -1.7149 1.4075 -0.1469
H 1.4006 2.2016 0.5566
O -0.1678 1.0814 1.1704
C 0.7813 1.3959 0.1625

Structure: C1CNCCOC1

42
C12H25N5
H 3.9568 0.8144 -1.2381
C 3.2658 2.3152 -0.0720
H -4.6196 -2.8401 2.7098
N 0.1035 0.4846 0.8622
C 2.2670 1.5034 -2.1344
H 2.1054 -1.7090 -3.0308
C 0.9581 1.3794 0.0906
C 2.3055 1.5029 0.7841
N -4.3077 -0.8878 2.0528
H -0.6840 -1.9305 1.2279
H -2.0108 -2.0745 0.0691
C 2.5038 0.4321 -3.1922
N 3.4956 1.7059 -1.3736
C 1.0935 0.8799 -1.3510
H -3.7980 -0.4270 0.1103
H 3.4724 0.5386 -3.6775
H 0.1181 0.7612 1.8376
H -1.7319 1.4730 0.4428
H 3.3047 -1.1125 -1.8904
C -4.0343 -2.3198 1.9529
N -2.0565 -0.3721 1.3167
N 1.2822 -0.5718 -1.4451
H 0.1749 1.1508 -1.8858
H 2.1671 1.9697 1.7632
C -3.4884 -0.1413 1.1292
H 0.5252 2.3927 0.0266
H -2.2145 -2.4256 3.0966
H -2.3663 -3.6969 1.8816
H 1.4076 -0.9826 -0.5318
C -1.2816 0.4697 0.4296
C 2.3622 -0.8638 -2.3926
H 2.7224 0.5062 0.9553
H -4.3971 -2.6525 0.9765
C -2.5494 -2.6392 2.0794
H 1.7228 0.4840 -3.9506
C -1.7549 -1.7865 1.1040
H 4.2257 2.4381 0.4284
H -1.3098 0.1035 -0.6069
H 2.8595 3.3175 -0.2361
H 1.9753 2.4632 -2.5666
H -4.0895 -0.5758 2.9918
H -3.6812 0.9234 1.2562

Structure: C1CNCN(CN[C@H]2CCN[C@H]3CCN[C@H]32)C1

42
C12H25N5
N -1.4758 -0.3495 -1.5316
H 3.2642 0.2997 3.5947
H -0.7038 1.0097 -3.7280
H -2.0226 2.0227 -4.3264
H 3.2140 1.3513 1.3192
H 1.0858 -1.9431 -0.0246
C -2.6169 0.0561 -3.6646
H 0.5468 0.8738 2.3639
C -2.1656 -0.9983 -2.6439
C -2.1600 0.8949 -1.2062
H 1.9595 1.2268 4.3431
C 1.6007 0.5954 2.2753
C 2.1788 0.4052 3.6653
H 1.0056 0.1185 -1.4683
H 2.5833 -0.2248 -0.7502
H -1.1231 2.4381 -1.9965
C 0.9234 -0.9414 0.4060
N -1.9451 1.9013 -2.2361
H 0.6558 -0.7347 4.7271
H -3.2411 0.7121 -1.0930
H 2.7142 -1.0679 1.5470
H -1.4779 -1.7131 -3.1002
C -1.7479 1.2970 -3.5609
H -3.6517 0.3442 -3.4767
H -2.3569 -1.4199 0.0638
H 0.5741 1.8663 0.1960
C 1.5600 0.0970 -0.5304
C 1.6552 -0.8292 1.7356
H 2.2201 -1.5396 4.6728
H -2.5753 -0.3541 -4.6723
H -0.7343 -1.1120 1.5235
N 1.0981 -1.5939 2.8452
H 2.1187 2.1840 -0.5839
H -3.0428 -1.5645 -2.2903
N 2.2271 1.5725 1.4086
H 1.3962 -2.5581 2.8270
H -1.7830 1.2593 -0.2545
C -1.3700 -1.2431 -0.3952
C 1.5285 -0.9200 4.1011
N -0.4982 -0.7096 0.6235
H -1.0140 -2.2077 -0.7881
C 1.5960 1.4987 0.0833

Structure: C1CNCN(CN[C@H]2CCN[C@@H]3CCN[C@H]32)C1